Tautomeric equilibria (calculated, gas phase, 298.15 K, machine-learned potential, ±2 kJ/mol):

tautomer A,tautomer B,ΔH (A to B) (kJ/mol),ΔG (A to B) (kJ/mol)
CC(C)(C)C(N)C(=O)NCO,CC(C)(C)C(N)=C(O)NCO,107.7,108.3
CC(C)(C)C(N)C(=O)NCO,CC(C)(C)C(=N)C(O)NCO,84.3,87.1
CC(C)(C)C(N)C(=O)NCO,CC(C)(C)C(N)C(O)=NCO,64.2,64.6
CC(C)(C)C(N)C(=O)NCc1ccc(F)cc1,CC(C)(C)C(=N)C(O)NCc1ccc(F)cc1,88.7,88.4
CC(C)(C)C(N)C(=O)NCc1ccc(F)cc1,CC(C)(C)C(N)C(O)=NCc1ccc(F)cc1,55.4,55.8
CC(C)(C)C(N)C(=O)NCc1ccc(F)cc1,CC(C)(C)C(N)=C(O)NCc1ccc(F)cc1,128.3,124.7
CC(C)(C)CNC(=O)C(N)C#N,CC(C)(C)CNC(O)C(=N)C#N,98.7,98.5
CC(C)(C)CNC(=O)C(N)C#N,CC(C)(C)CN=C(O)C(N)C#N,58.3,58.3
CC(C)(C)CNC(=O)C(N)C#N,CC(C)(C)CNC(O)=C(N)C#N,45.0,46.8
CC(C)(C)CNC(=O)C(N)C(=O)O,CC(C)(C)CNC(=O)C(N)=C(O)O,48.9,48.2
CC(C)(C)CNC(=O)C(N)C(=O)O,CC(C)(C)CN=C(O)C(N)C(=O)O,55.0,54.8
CC(C)(C)CNC(=O)C(N)C(=O)O,CC(C)(C)CN=C(O)C(N)=C(O)O,100.1,99.8
CC(C)(C)CNC(=O)C(N)C(=O)O,CC(C)(C)CNC(O)=C(N)C(=O)O,42.2,42.3
CC(C)(C)CNC(=O)C(N)C(C)(C)C,CC(C)(C)CNC(O)=C(N)C(C)(C)C,116.1,117.8
CC(C)(C)CNC(=O)C(N)C(C)(C)C,CC(C)(C)CN=C(O)C(N)C(C)(C)C,61.9,62.3
CC(C)(C)CNC(=O)C(N)C(C)(C)C,CC(C)(C)CNC(O)C(=N)C(C)(C)C,100.5,101.5
CC(C)(C)CNC(=O)C(N)C=O,CC(C)(C)CNC(=O)C(N)=CO,-2.0,-0.8
CC(C)(C)CNC(=O)C(N)C=O,CC(C)(C)CN=C(O)C(N)=CO,48.5,51.1
CC(C)(C)CNC(=O)C(N)C=O,CC(C)(C)CNC(O)C(=N)C=O,111.8,112.0
CC(C)(C)CNC(=O)C(N)C=O,CC(C)(C)CNC(=O)C(=N)CO,21.3,19.5
CC(C)(C)CNC(=O)C(N)O,CC(C)(C)CNC(O)C(N)=O,11.1,12.0
CC(C)(C)CNC(=O)C(N)O,CC(C)(C)CNC(O)=C(N)O,123.1,122.8
CC(C)(C)CNC(=O)C(N)O,CC(C)(C)CNC(O)C(=N)O,62.8,65.1
CC(C)(C)CNC(=O)C(N)O,CC(C)(C)CN=C(O)C(N)O,56.8,57.8
CC(C)(C)CNC(=O)C(N)S(C)(=O)=O,CC(C)(C)CNC(O)=C(N)S(C)(=O)=O,62.4,63.6
CC(C)(C)CNC(=O)C(N)S(C)(=O)=O,CC(C)(C)CNC(O)C(=N)S(C)(=O)=O,121.5,120.7
CC(C)(C)CNC(=O)C(N)S(C)(=O)=O,CC(C)(C)CN=C(O)C(N)S(C)(=O)=O,66.9,65.7